Bond dissociation enthalpies, calculated (isolated molecules, 298.15 K, from a machine-learned potential, ±2 kJ/mol)

FC(F)CSC[SiH3]:

bond,radicals formed,bond dissociation enthalpy (kJ/mol)
C-F,[F] + F[CH]CSC[SiH3],501
C-C,F[CH]F + [CH2]SC[SiH3],366
C-S,[CH2]C(F)F + [SiH3]C[S],305
C-S,FC(F)C[S] + [CH2][SiH3],302
C-Si,[CH2]SCC(F)F + [SiH3],334
C-H,F[C](F)CSC[SiH3] + [H],423
C-H,FC(F)[CH]SC[SiH3] + [H],396
C-H,FC(F)CS[CH][SiH3] + [H],377
Si-H,FC(F)CSC[SiH2] + [H],385

CSCCc1cccc(N(C)C)c1:

bond,radicals formed,bond dissociation enthalpy (kJ/mol)
C-S,[CH3] + CN(C)c1cccc(CC[S])c1,309
C-S,C[S] + [CH2]Cc1cccc(N(C)C)c1,310
C-C,[CH2]SC + [CH2]c1cccc(N(C)C)c1,297
C-C,[CH2]CSC + CN(C)c1c[c]ccc1,428
C-N,CSCCc1c[c]ccc1 + C[N]C,397
C-N,C[N]c1cccc(CCSC)c1 + [CH3],293
C-H,[CH2]SCCc1cccc(N(C)C)c1 + [H],393
C-H,CS[CH]Cc1cccc(N(C)C)c1 + [H],391
C-H,CSC[CH]c1cccc(N(C)C)c1 + [H],366
C-H,CSCCc1[c]ccc(N(C)C)c1 + [H],475
C-H,CSCCc1c[c]cc(N(C)C)c1 + [H],469
C-H,CSCCc1cc[c]c(N(C)C)c1 + [H],467
C-H,[CH2]N(C)c1cccc(CCSC)c1 + [H],378
C-H,CSCCc1[c]c(N(C)C)ccc1 + [H],466

CC(Cc1ccccc1)C(F)(F)F:

bond,radicals formed,bond dissociation enthalpy (kJ/mol)
C-C,[CH3] + FC(F)(F)[CH]Cc1ccccc1,385
C-C,C[CH]C(F)(F)F + [CH2]c1ccccc1,329
C-C,[CH2]C(C)C(F)(F)F + [c]1ccccc1,434
C-C,C[CH]Cc1ccccc1 + F[C](F)F,421
C-F,CC(Cc1ccccc1)[C](F)F + [F],534
C-H,[CH2]C(Cc1ccccc1)C(F)(F)F + [H],431
C-H,C[C](Cc1ccccc1)C(F)(F)F + [H],417
C-H,CC([CH]c1ccccc1)C(F)(F)F + [H],374
C-H,CC(Cc1[c]cccc1)C(F)(F)F + [H],471
C-H,CC(Cc1c[c]ccc1)C(F)(F)F + [H],471
C-H,CC(Cc1cc[c]cc1)C(F)(F)F + [H],473